Conformers, computed (gas phase, atoms numbered as in the SMILES, hydrogens last, ±0.1 kcal/mol)

**CP(C)/C(=C\C(N)=O)C1CC1**

conformer,shape,ΔE (kcal/mol)
1,C1-P2-C4-C5 -179°; C4-C5-C6-N7 169°; C5-C6-N7-H19 -16°; P2-C4-C9-C10 91°,0.00
2,C1-P2-C4-C5 107°; C4-C5-C6-N7 13°; C5-C6-N7-H19 -178°; P2-C4-C9-C10 -165°,0.32
3,C1-P2-C4-C5 -169°; C4-C5-C6-N7 -37°; C5-C6-N7-H19 179°; P2-C4-C9-C10 80°,0.55
4,C1-P2-C4-C5 86°; C4-C5-C6-N7 18°; C5-C6-N7-H19 10°; P2-C4-C9-C10 86°,0.67

**C1C[C@@H]2CCOCNC[C@@H]2C1**

conformer,shape,ΔE (kcal/mol)
1,differs in other angles,0.00
2,differs in other angles,0.72
3,differs in other angles,1.65
4,differs in other angles,2.33
5,differs in other angles,3.23

**O[C@@H](c1cccc(F)c1)[C@@]12CCCN[C@H]1CCC2**

conformer,shape,ΔE (kcal/mol)
1,H19-O1-C2-C3 -159°; O1-C2-C3-C4 36°; O1-C2-C10-C11 -67°; C2 on C10 axial; C18 on C10 equatorial; C16 on C15 equatorial; hydrogen bond O1-H···N14 1.84 Å,0.00
2,H19-O1-C2-C3 49°; O1-C2-C3-C4 37°; O1-C2-C10-C11 61°; C2 on C10 axial; C18 on C10 equatorial; C16 on C15 equatorial,4.54
3,H19-O1-C2-C3 53°; O1-C2-C3-C4 40°; O1-C2-C10-C11 -67°; C2 on C10 axial; C18 on C10 equatorial; C16 on C15 equatorial; hydrogen bond N14-H···O1 2.17 Å,4.80
4,H19-O1-C2-C3 173°; O1-C2-C3-C4 37°; O1-C2-C10-C11 64°; C2 on C10 axial; C18 on C10 equatorial; C16 on C15 equatorial,6.21
5,H19-O1-C2-C3 -173°; O1-C2-C3-C4 29°; O1-C2-C10-C11 -59°; hydrogen bond O1-H···N14 1.87 Å,6.49

**CC[C@H]1C=C[C@H](C)C=C1**

conformer,shape,ΔE (kcal/mol)
1,C1-C2-C3-C4 -63°,0.00
2,C1-C2-C3-C4 64°,0.43